**Bonds broken and formed, calculated (isolated molecules, 298.15 K, bond dissociation enthalpies in kJ/mol, machine-learned potential, ±2 kJ/mol)**

C#CCOC(=O)CF + BrBr → C#CBr + O=C(CF)OCBr: ΔH 18.8 kJ/mol
  broken: C-C in C#CCOC(=O)CF 507.1, Br-Br in BrBr 192.5
  formed: C-Br in C#CBr 398.6, C-Br in O=C(CF)OCBr 282.2

CCC1CCCCC1O + CCl → CC1CCCCC1O + CCCl: ΔH -11.7 kJ/mol
  broken: C-C in CCC1CCCCC1O 368.4, C-Cl in CCl 349.7
  formed: C-C in CC1CCCCC1O 375.6, C-Cl in CCCl 354.2